# Computed heats of reaction (isolated molecules, 298.15 K, machine-learned potential, ±0.02 eV)

| reaction | heat of reaction (eV) | ΔG (eV) |
| --- | --- | --- |
| CC(=O)CC1CC1=O + ClCl = CC(=O)CC1(Cl)CC1=O + Cl | -1.140 | -1.095 |
| CC(=O)CC1CC1=O + O = CC(O)(O)CC1CC1=O | -0.346 | 0.219 |
| CC(=O)CC1CC1=O + O = CC(=O)CC1CC1(O)O | -0.856 | -0.289 |
| CC(=O)CC1CC1=O + NO = CC(CC1CC1=O)=NO + O | -0.473 | -0.396 |
| CC(=O)CC1CC1=O + C = CC(C)=O + CC1CC1=O | 0.095 | 0.018 |
| CC(=O)CC1CC1=O + CN = CN=C(C)CC1CC1=O + O | -0.024 | 0.031 |
| CC(=O)CC1CC1=O + C#N = CC(=O)CC1CC1(O)C#N | -1.279 | -0.723 |
| CC(=O)CC1CC1=O + C = CC + O=CCC1CC1=O | 0.441 | 0.431 |
| CC(=O)NC1CC1=O + C#N = CC(=O)NC1CC1(O)C#N | -1.313 | -0.772 |
| CC(=O)NC1CC1=O + ClCl = CC(=O)NC1(Cl)CC1=O + Cl | -1.212 | -1.147 |
| CC(=O)NC1CC1=O + CO = COC1(O)CC1NC(C)=O | -1.154 | -0.536 |
| CC(=O)NC1CC1=O + O = CC(=O)O + NC1CC1=O | 0.159 | 0.125 |
| CC(=O)NC1CC1=O + C = CC + O=CNC1CC1=O | 0.450 | 0.448 |
| CC(=O)NC1CC1=O + [H][H] = CC(=O)NC1CC1O | -1.451 | -1.011 |
| CC(=O)NC1CC1=O + ClCl = O=C(CCl)NC1CC1=O + Cl | -1.143 | -1.096 |
| CC(=O)NC1CC1=O + CN = CN=C1CC1NC(C)=O + O | -0.287 | -0.229 |
| CC(C)C1CC1=O + ClCl = CC(C)C1C(=O)C1Cl + Cl | -1.095 | -1.077 |
| CC(C)C1CC1=O + O = CC(C)C1CC1(O)O | -0.729 | -0.214 |
| CC(C)C1CC1=O + CN = CN=C1CC1C(C)C + O | -0.240 | -0.186 |
| CC(C)C1CC1=O + C#N = CC(C)C1CC1(O)C#N | -1.183 | -0.685 |
| CC(C)C1CC1=O + [H][H] = CC(C)C1CC1O | -1.249 | -0.857 |
| CC(C)C1CC1=O + ClCl = CC(C)C1(Cl)CC1=O + Cl | -1.209 | -1.178 |
| CC(C)C1CC1=O + CO = COC1(O)CC1C(C)C | -0.949 | -0.377 |
| CC(C)C1CC1=O + C = CC1CC1=O + CCC | 0.221 | 0.148 |